# Electron affinities of radicals (calculated, gas phase, 298.15 K, from a machine-learned potential, ±0.019 eV)

radical,anion,electron affinity (eV)
[NH]C(O)C[N+](=O)[O-],[NH-]C(O)C[N+](=O)[O-],2.114
NC([O])C[N+](=O)[O-],NC([O-])C[N+](=O)[O-],2.901
CC(C)COC(=O)[CH]C(=O)O,CC(C)COC(=O)[CH-]C(=O)O,3.111
[C]#CCCSCF,[C-]#CCCSCF,3.248
CC(C)COC(=O)CC([O])=O,CC(C)COC(=O)CC(=O)[O-],3.877